**Length of the C=O bond by substituent, calculated (isolated molecules)**

substituent: molecule, length of the C=O bond (Å)
2-hydroxyethyl: Cc1ccc(CC(=O)CCCO)cc1, 1.212
carbamoyl: Cc1ccc(CC(=O)CC(N)=O)cc1, 1.214
silyl: Cc1ccc(CC(=O)C[SiH3])cc1, 1.212
methoxymethyl: COCCC(=O)Cc1ccc(C)cc1, 1.212
difluoromethyl: Cc1ccc(CC(=O)CC(F)F)cc1, 1.210

H: NC(=O)NC1CC1, 1.216
silyl: O=C(N[SiH3])NC1CC1, 1.222
2-furyl: O=C(Nc1ccco1)NC1CC1, 1.215
isopropyl: CC(C)NC(=O)NC1CC1, 1.219
ethyl: CCNC(=O)NC1CC1, 1.219

acetyl: CC(=O)CC(=O)CCN, 1.209
methoxycarbonyl: COC(=O)CC(=O)CCN, 1.212
methyl: CCC(=O)CCN, 1.213
ethynyl: C#CCC(=O)CCN, 1.210
phenyl: NCCC(=O)Cc1ccccc1, 1.213